Electron affinities of radicals (calculated, gas phase, 298.15 K, from a machine-learned potential, ±2 kJ/mol)

radical,anion,electron affinity (kJ/mol)
C=CCCC(C=C)c1ccc([NH])cc1,C=CCCC(C=C)c1ccc([NH-])cc1,162.8
CC(=O)OCC(C)[CH]S(C)(=O)=O,CC(=O)OCC(C)[CH-]S(C)(=O)=O,206.3
[CH2]S(=O)(=O)CC(C)COC(C)=O,[CH2-]S(=O)(=O)CC(C)COC(C)=O,227.7
[CH2]C(=O)OCC(C)CS(C)(=O)=O,[CH2-]C(=O)OCC(C)CS(C)(=O)=O,234.8
C#CC[CH]C(=O)Cc1ccc(C#N)cc1,C#CC[CH-]C(=O)Cc1ccc(C#N)cc1,243.8
CC(C)C1=C[N]c2cc(Cl)ccc21,CC(C)c1c[n-]c2cc(Cl)ccc12,250.4
C#CCCC(=O)[CH]c1ccc(C#N)cc1,C#CCCC(=O)[CH-]c1ccc(C#N)cc1,266.1
[C]#CCCC(=O)Cc1ccc(C#N)cc1,[C-]#CCCC(=O)Cc1ccc(C#N)cc1,352.0